**Calculated electron affinities of radicals (isolated molecules, 298.15 K, ±0.5 kcal/mol)**

| radical | anion | electron affinity (kcal/mol) |
| --- | --- | --- |
| [C]#CCCC(Br)SC | [C-]#CCCC(Br)SC | 75.2 |